**Isomers of C12H16N2O (computed, gas phase, 298.15 K, ±0.2 kcal/mol)**

isomer,ΔH relative to the lowest isomer listed (kcal/mol)
ONc1ccccc1/C=N/C1CCCC1,0.0
ONc1ccccc1/C=N\C1CCCC1,9.3